# Computed bond dissociation enthalpy by substituent (isolated molecules, 298.15 K, from a machine-learned potential, ±0.6 kcal/mol)

substituent: molecule | product | bond dissociation enthalpy (kcal/mol)
ethyl: CCCS(=O)(=O)NCCc1ccccc1 | CCCS(=O)(=O)N[CH]Cc1ccccc1 + [H] | 93.8
methoxycarbonyl: COC(=O)CS(=O)(=O)NCCc1ccccc1 | COC(=O)CS(=O)(=O)N[CH]Cc1ccccc1 + [H] | 94.3
amino: NCS(=O)(=O)NCCc1ccccc1 | NCS(=O)(=O)N[CH]Cc1ccccc1 + [H] | 95.1
acetyl: CC(=O)CS(=O)(=O)NCCc1ccccc1 | CC(=O)CS(=O)(=O)N[CH]Cc1ccccc1 + [H] | 95.0
ethynyl: C#CCS(=O)(=O)NCCc1ccccc1 | C#CCS(=O)(=O)N[CH]Cc1ccccc1 + [H] | 94.5